## Isomers of C10H8BrN (calculated, gas phase, 298.15 K, ±0.2 kcal/mol)

| isomer | ΔH relative to the lowest isomer listed (kcal/mol) |
| --- | --- |
| C/C(Br)=C/c1ccc(C#N)cc1 | 0.0 |
| C/C(Br)=C\c1ccc(C#N)cc1 | 0.4 |